## Calculated dissociation curves (isolated molecules, molecules kept rigid in the shapes that they have in contact, zero with the same shapes far apart, ±0.004 eV)

### CC[C@@H]1CO1 and N-methylacetamide (CNC(C)=O), O···H

distance (Å),interaction energy (eV)
1.51,-0.164
1.71,-0.375
1.91,-0.422
2.11,-0.397
2.31,-0.347
2.61,-0.267
2.91,-0.200
3.41,-0.123
3.91,-0.078
4.91,-0.036
5.91,-0.019
7.91,-0.007

### C=C[C@@H](O)F and trimethylamine (CN(C)C), C···N

distance (Å),interaction energy (eV)
2.96,-0.071
3.16,-0.164
3.36,-0.184
3.56,-0.172
3.76,-0.149
4.06,-0.112
4.36,-0.081
4.86,-0.047
5.36,-0.027
6.36,-0.011
7.36,-0.005
9.36,-0.001

### FC(F)[C@@H]1C=N1 and pyridine (c1ccncc1), C···N

distance (Å),interaction energy (eV)
2.79,-0.114
2.99,-0.227
3.19,-0.253
3.39,-0.239
3.59,-0.211
3.89,-0.164
4.19,-0.125
4.69,-0.079
5.19,-0.052
6.19,-0.025
7.19,-0.014
9.19,-0.006

### O=CC[N+](=O)[O-] and dimethyl sulfide (CSC), C···S

distance (Å),interaction energy (eV)
2.85,-0.184
3.05,-0.288
3.25,-0.312
3.45,-0.297
3.65,-0.266
3.95,-0.212
4.25,-0.164
4.75,-0.105
5.25,-0.069
6.25,-0.033
7.25,-0.018
9.25,-0.007